## Electron affinities of radicals, calculated (gas phase, 298.15 K, ±0.6 kcal/mol)

radical: anion, electron affinity (kcal/mol)
- [O]N1CCN(c2ccccc2)CC1: [O-]N1CCN(c2ccccc2)CC1, 19.7
- N#Cc1cc2ccc(C[NH])cc2o1: N#Cc1cc2ccc(C[NH-])cc2o1, 33.9
- COC(=O)C1[CH]C(=O)N(C(C)C)CC1: COC(=O)C1[CH-]C(=O)N(C(C)C)CC1, 39.4
- COC(=O)[C]1CCN(C(C)C)C(=O)C1: COC(=O)[C-]1CCN(C(C)C)C(=O)C1, 42.6
- COC=NC(=O)[CH]c1ccc(C)cc1: COC=NC(=O)[CH-]c1ccc(C)cc1, 49.1
- COc1nc2c(C(=O)N[CH]C(=O)O)c(S(N)(=O)=O)ncc2[nH]1: COc1nc2c(C(=O)N[CH-]C(=O)O)c(S(N)(=O)=O)ncc2[nH]1, 51.3
- [CH2]C(=O)Oc1ccc(C(=O)O)cc1: [CH2-]C(=O)Oc1ccc(C(=O)O)cc1, 57.6
- NC(=O)c1cccc(C(=O)NC[S])c1: NC(=O)c1cccc(C(=O)NC[S-])c1, 71.7
- [NH]C(=O)c1cccc(C(=O)NCS)c1: [NH-]C(=O)c1cccc(C(=O)NCS)c1, 78.5
- NC(=O)c1cccc(C(=O)[N]CS)c1: NC(=O)c1cccc(C(=O)[N-]CS)c1, 80.7
- COc1nc2c(C(=O)[N]CC(=O)O)c(S(N)(=O)=O)ncc2[nH]1: COc1nc2c(C(=O)[N-]CC(=O)O)c(S(N)(=O)=O)ncc2[nH]1, 85.4
- CC(=O)Oc1ccc(C([O])=O)cc1: CC(=O)Oc1ccc(C(=O)[O-])cc1, 86.1
- COc1nc2c(C(=O)NCC(=O)O)c(S([NH])(=O)=O)ncc2[nH]1: COc1nc2c(C(=O)NCC(=O)O)c(S([NH-])(=O)=O)ncc2[nH]1, 88.9
- COc1nc2c(C(=O)NCC([O])=O)c(S(N)(=O)=O)ncc2[nH]1: COc1nc2c(C(=O)NCC(=O)[O-])c(S(N)(=O)=O)ncc2[nH]1, 99.7
- COC1=Nc2c(cnc(S(N)(=O)=O)c2C(=O)NCC(=O)O)[N]1: COc1nc2c(C(=O)NCC(=O)O)c(S(N)(=O)=O)ncc2[n-]1, 104.5